Conformers of C[C@@]1(CSc2ccn[nH]2)NC[C@@H](F)[C@H]1/C=N\O (computed, gas phase, atoms numbered as in the SMILES, hydrogens last, machine-learned potential, ±0.004 eV)

conformer	shape	relative energy (eV)
1	C1-C2-C3-S4 51°; C2-C3-S4-C5 86°; C3-S4-C5-C6 117°; C12-C14-C15-N16 -143°; C15-N16-O17-H32 178°; hydrogen bond N9-H···N10 2.16 Å	0.000
2	C1-C2-C3-S4 -180°; C2-C3-S4-C5 -94°; C3-S4-C5-C6 110°; C12-C14-C15-N16 -149°; C15-N16-O17-H32 177°	0.045
3	C1-C2-C3-S4 173°; C2-C3-S4-C5 179°; C3-S4-C5-C6 -90°; C12-C14-C15-N16 -147°; C15-N16-O17-H32 176°	0.129